Calculated bond dissociation enthalpies of COC1CCC(NO)C1C(C)(C)C (gas phase, 298.15 K, ±2 kJ/mol)

bond: radicals formed, bond dissociation enthalpy (kJ/mol)
N-O: COC1CCC([NH])C1C(C)(C)C + hydroxyl radical ([OH]), 264
C-N: COC1CC[CH]C1C(C)(C)C + [NH]O, 288
O-H: COC1CCC(N[O])C1C(C)(C)C + hydrogen atom ([H]), 314
N-H: COC1CCC([N]O)C1C(C)(C)C + hydrogen atom ([H]), 339
C-O: methyl radical ([CH3]) + CC(C)(C)C1C([O])CCC1NO, 350
C-C: COC1[CH]C(NO)CC1 + tert-butyl radical (C[C](C)C), 350
C-O: methoxy radical (C[O]) + CC(C)(C)C1[CH]CCC1NO, 356
C-C: COC1CCC(NO)C1[C](C)C + methyl radical ([CH3]), 361
C-H: CO[C]1CCC(NO)C1C(C)(C)C + hydrogen atom ([H]), 390
C-H: COC1CC[C](NO)C1C(C)(C)C + hydrogen atom ([H]), 390
C-H: COC1CCC(NO)[C]1C(C)(C)C + hydrogen atom ([H]), 403
C-H: [CH2]OC1CCC(NO)C1C(C)(C)C + hydrogen atom ([H]), 406
C-H: COC1C[CH]C(NO)C1C(C)(C)C + hydrogen atom ([H]), 414
C-H: COC1[CH]CC(NO)C1C(C)(C)C + hydrogen atom ([H]), 416
C-H: [CH2]C(C)(C)C1C(NO)CCC1OC + hydrogen atom ([H]), 425